Conformers, calculated (gas phase, atoms numbered as in the SMILES, hydrogens last, from a machine-learned potential, ±0.1 kcal/mol)

NC(=C=O)Cc1ccc(N)cc1

| conformer | shape | ΔE (kcal/mol) |
| --- | --- | --- |
| 1 | H13-N1-C2-C3 121°; N1-C2-C5-C6 57°; C2-C5-C6-C7 -124°; C8-C9-N10-H19 -156° | 0.00 |
| 2 | H13-N1-C2-C3 -118°; N1-C2-C5-C6 56°; C2-C5-C6-C7 -131°; C8-C9-N10-H19 26° | 0.09 |
| 3 | H13-N1-C2-C3 -33°; N1-C2-C5-C6 61°; C2-C5-C6-C7 -93°; C8-C9-N10-H19 27° | 1.27 |
| 4 | H13-N1-C2-C3 -33°; N1-C2-C5-C6 62°; C2-C5-C6-C7 73°; C8-C9-N10-H19 -157° | 1.29 |

NC(=O)C(=C=O)CS

| conformer | shape | ΔE (kcal/mol) |
| --- | --- | --- |
| 1 | H9-N1-C2-O3 -158°; N1-C2-C4-C5 6°; C2-C4-C7-S8 72°; C4-C7-S8-H13 -67° | 0.00 |
| 2 | H9-N1-C2-O3 154°; N1-C2-C4-C5 174°; C2-C4-C7-S8 67°; C4-C7-S8-H13 52° | 0.08 |
| 3 | H9-N1-C2-O3 155°; N1-C2-C4-C5 175°; C2-C4-C7-S8 74°; C4-C7-S8-H13 -166° | 0.64 |
| 4 | H9-N1-C2-O3 -9°; N1-C2-C4-C5 16°; C2-C4-C7-S8 78°; C4-C7-S8-H13 72° | 1.31 |
| 5 | H9-N1-C2-O3 -153°; N1-C2-C4-C5 15°; C2-C4-C7-S8 92°; C4-C7-S8-H13 -172° | 2.06 |

13
NC(=O)C(=C=O)CS conformer 1, 0.00 kcal/mol
N 0.959 -0.590 1.864
C -0.049 -0.494 0.946
O -1.204 -0.769 1.214
C 0.313 -0.080 -0.426
C 1.576 0.079 -0.775
O 2.688 0.214 -1.072
C -0.796 0.134 -1.418
S -1.788 1.624 -1.106
H 1.805 -0.064 1.741
H 0.659 -0.743 2.811
H -1.453 -0.732 -1.398
H -0.401 0.245 -2.425
H -2.309 1.176 0.042

13
NC(=O)C(=C=O)CS conformer 2, 0.08 kcal/mol
N -1.468 -0.098 1.229
C -0.712 -1.026 0.571
O -0.811 -2.225 0.763
C 0.214 -0.473 -0.441
C 1.023 -1.377 -0.983
O 1.742 -2.139 -1.465
C 0.256 0.942 -0.936
S 0.782 2.181 0.301
H -1.094 0.832 1.335
H -2.001 -0.465 1.998
H 0.901 1.022 -1.807
H -0.740 1.270 -1.233
H 1.907 1.557 0.667

13
NC(=O)C(=C=O)CS conformer 3, 0.64 kcal/mol
N -1.121 1.479 0.342
C 0.033 1.079 0.955
O 0.556 1.702 1.862
C 0.579 -0.206 0.471
C 1.759 -0.530 0.991
O 2.780 -0.831 1.430
C -0.105 -1.142 -0.480
S -0.045 -0.464 -2.181
H -1.295 1.174 -0.602
H -1.417 2.410 0.580
H -1.146 -1.262 -0.188
H 0.374 -2.117 -0.468
H -0.953 -1.292 -2.711

13
NC(=O)C(=C=O)CS conformer 4, 1.31 kcal/mol
N 2.163 -0.339 -0.522
C 1.098 0.506 -0.342
O 1.099 1.657 -0.724
C -0.059 -0.039 0.407
C 0.069 -1.136 1.129
O 0.183 -2.098 1.766
C -1.350 0.726 0.381
S -2.309 0.502 -1.148
H 2.885 0.020 -1.122
H 1.994 -1.327 -0.579
H -1.104 1.786 0.403
H -1.973 0.496 1.241
H -2.696 -0.753 -0.892